# Geometry, computed (isolated molecules, Å, at the energy minimum)

22
C7H10F3NO
H -0.1035 3.5645 1.2746
H 0.5511 1.4909 2.5510
H -0.8111 1.1286 -1.5518
H 1.0725 3.1170 -0.0399
H -1.3280 1.4229 0.9138
H 2.1865 -0.5265 -0.8436
O -1.7384 -0.9041 -0.5188
C 1.8435 -1.5440 -0.6492
C -0.1211 0.7557 -0.7941
H 2.2810 -1.8836 0.2880
F -1.9848 -3.0056 -1.2421
C 0.7957 1.5395 1.5015
N 0.4090 -1.7015 -0.5644
C 0.4054 2.7783 0.7394
C -2.2382 -2.1421 -0.2702
H 0.8910 0.9274 -1.1537
C -0.3612 -0.7165 -0.6322
H 1.7227 1.0563 1.2283
F -1.8051 -2.6521 0.8737
F -3.5550 -2.0002 -0.1824
C -0.3286 1.4913 0.5084
H 2.2163 -2.1961 -1.4362

Structure: C/N=C(\CC1CC1)OC(F)(F)F

33
C11H17FO2S2
H 0.6350 -3.3637 -2.0910
H -3.1648 2.4394 2.6676
H 1.2847 2.0197 -1.4029
H -3.4429 -0.2923 0.1666
C 0.2294 0.1642 0.6188
C 1.3425 -0.7578 0.1004
C 0.9723 1.5069 0.6789
C 0.9927 -2.1871 -0.3187
H 2.0427 -0.8207 0.9411
C -3.3908 1.7721 1.8428
C 1.4902 -1.4796 -2.6617
H -0.1207 -0.1464 1.6011
C 1.8299 1.5335 -0.5949
H -4.4462 1.4943 1.8750
H 1.1727 -1.4989 -3.7020
C -2.5015 -0.3477 0.7160
F -2.2787 -1.6555 1.0748
S -1.2567 0.2374 -0.4436
S -0.1332 2.9303 0.8982
O 1.4471 -0.1182 -2.2604
H 2.5262 -1.8418 -2.6101
H 0.2132 -2.5810 0.3354
H 1.6112 1.4664 1.5612
C -2.5654 0.5237 1.9657
H -0.4416 -1.9787 -1.9292
H -3.1995 2.2701 0.8940
H 2.7594 2.0781 -0.4418
C 2.0470 0.0670 -0.9888
C 0.5821 -2.3173 -1.7850
H 0.7592 3.6951 1.5377
H 3.1068 -0.2055 -1.0584
O -1.9839 0.1962 2.9717
H 1.8817 -2.8023 -0.1581

Structure: CC(=O)[C@H](F)S[C@H]1[C@H]2CCCO[C@H]2C[C@H]1S